Relaxed molecules: calculated positions (Å); atoms in no particular order

18
C7H8F2O
C 0.957 -0.051 0.799
F -0.447 1.484 -2.998
C 0.309 -0.937 1.828
H -1.563 -0.161 -3.127
F -2.299 1.223 -1.895
C 0.076 0.746 -0.123
H 0.766 -1.888 2.050
C 1.029 0.315 2.250
C -1.215 0.545 -2.374
C -0.466 -0.086 -1.263
H -0.761 1.161 0.444
H 1.870 -0.425 0.353
H 0.626 1.590 -0.543
C -0.324 -1.397 -1.287
H 0.429 1.149 2.581
H 1.978 0.208 2.753
O -0.195 -2.549 -1.320
H -0.771 -0.929 1.873

Bonds of each atom but hydrogen, with their lengths:
C1: C3 1.505, C6 1.504, C8 1.498, H12 1.083
F2: C9 1.364
C3: C1 1.505, H7 1.078, C8 1.505, H18 1.081
F5: C9 1.365
C6: C1 1.504, C10 1.512, H11 1.093, H13 1.091
C8: C1 1.498, C3 1.505, H15 1.079, H16 1.079
C9: F2 1.364, H4 1.089, F5 1.365, C10 1.481
C10: C6 1.512, C9 1.481, C14 1.319
C14: C10 1.319, O17 1.160
O17: C14 1.160

Double bonds: C10=C14, C14=O17

SMILES: O=C=C(CC1CC1)C(F)F

Atoms in the order of the SMILES: O17, C14, C10, C6, C1, C8, C3, C9, F2, F5


17
C8H7FO
H -0.169 0.462 -3.789
H 1.451 2.812 2.391
C -0.147 -0.450 0.560
F 0.256 -0.127 3.250
H -0.429 -1.247 1.233
H 0.680 1.485 0.387
C -0.907 -1.771 -1.492
C -0.372 -0.196 -2.966
C 0.392 0.681 1.049
C 0.625 0.900 2.459
C 1.154 1.988 3.018
C -0.897 -1.444 -2.882
H -1.231 -2.051 -3.703
H -1.251 -2.680 -1.032
H 1.286 2.053 4.086
C -0.386 -0.694 -0.836
O -0.055 0.279 -1.734

Bonds of each atom but hydrogen, with their lengths:
C3: H5 1.081, C9 1.345, C16 1.437
F4: C10 1.348
C7: C12 1.428, H14 1.075, C16 1.364
C8: H1 1.073, C12 1.357, O17 1.358
C9: C3 1.345, H6 1.081, C10 1.446
C10: F4 1.348, C9 1.446, C11 1.333
C11: H2 1.077, C10 1.333, H15 1.078
C12: C7 1.428, C8 1.357, H13 1.074
C16: C3 1.437, C7 1.364, O17 1.365
O17: C8 1.358, C16 1.365

Double bonds: C3=C9, C10=C11
Aromatic bonds: C7:C12, C7:C16, C8:C12, C8:O17, C16:O17

SMILES: C=C(F)/C=C/c1ccco1

Atoms in the order of the SMILES: C11, C10, F4, C9, C3, C16, C7, C12, C8, O17


21
C7H10BNO2
B 0.501 2.387 1.200
O 1.613 2.292 0.429
C -0.185 -0.032 0.580
O 0.276 3.610 1.760
C 0.881 -0.888 0.869
H 1.999 -2.607 0.242
H -1.926 -0.738 -2.901
H -0.517 3.636 2.293
H -0.974 -2.042 -3.301
H -1.759 0.408 -0.808
C -0.470 1.153 1.458
H 1.717 1.409 0.066
H -0.372 0.864 2.510
C 0.428 -2.158 -1.136
C -0.930 -0.251 -0.576
H 1.466 -0.734 1.766
N -1.438 -1.548 -2.557
H -1.507 1.473 1.332
C 1.177 -1.943 0.011
C -0.637 -1.308 -1.441
H 0.659 -2.985 -1.794

Bonds of each atom but hydrogen, with their lengths:
B1: O2 1.356, O4 1.364, C11 1.591
O2: B1 1.356, H12 0.960
C3: C5 1.397, C11 1.502, C15 1.393
O4: B1 1.364, H8 0.956
C5: C3 1.397, H16 1.082, C19 1.392
C11: B1 1.591, C3 1.502, H13 1.095, H18 1.093
C14: C19 1.387, C20 1.396, H21 1.082
C15: C3 1.393, H10 1.084, C20 1.397
N17: H7 1.006, H9 1.006, C20 1.395
C19: C5 1.392, H6 1.082, C14 1.387
C20: C14 1.396, C15 1.397, N17 1.395

Aromatic bonds: C3:C5, C3:C15, C5:C19, C14:C19, C14:C20, C15:C20

SMILES: Nc1cccc(CB(O)O)c1

Atoms in the order of the SMILES: N17, C20, C14, C19, C5, C3, C11, B1, O4, O2, C15


27
C11H13NO2
C -0.274 -0.999 -4.116
H -0.249 -0.785 -5.177
C 0.439 0.838 2.833
H -0.783 1.011 -3.558
C -0.571 0.010 -3.208
O 1.766 0.599 2.441
C -0.303 -1.595 -1.474
C -2.386 0.576 -0.430
H 2.370 -0.209 4.251
H 0.190 -3.559 -2.188
H -1.505 1.068 1.863
C 2.636 0.587 3.550
C -0.045 0.700 0.389
H -0.285 -1.881 -0.430
N -0.005 -2.258 -3.765
H 3.638 0.412 3.171
C -0.461 0.872 1.642
C -0.582 -0.284 -1.849
C -0.935 0.770 -0.826
H 0.368 1.794 3.370
H 1.006 0.513 0.206
C -0.027 -2.535 -2.459
H -0.858 1.756 -1.289
O -3.232 1.430 -0.510
H -2.626 -0.433 -0.047
H 2.612 1.545 4.079
H 0.102 0.059 3.530

Bonds of each atom but hydrogen, with their lengths:
C1: H2 1.083, C5 1.390, N15 1.334
C3: O6 1.404, C17 1.493, H20 1.099, H27 1.098
C5: C1 1.390, H4 1.081, C18 1.390
O6: C3 1.404, C12 1.410
C7: H14 1.083, C18 1.392, C22 1.389
C8: C19 1.517, O24 1.205, H25 1.106
C12: O6 1.410, H9 1.094, H16 1.085, H26 1.095
C13: C17 1.331, C19 1.508, H21 1.083
N15: C1 1.334, C22 1.335
C17: C3 1.493, H11 1.085, C13 1.331
C18: C5 1.390, C7 1.392, C19 1.511
C19: C8 1.517, C13 1.508, C18 1.511, H23 1.092
C22: C7 1.389, H10 1.081, N15 1.335
O24: C8 1.205

Double bonds: C8=O24, C13=C17
Aromatic bonds: C1:C5, C1:N15, C5:C18, C7:C18, C7:C22, N15:C22

SMILES: COC/C=C/[C@H](C=O)c1ccncc1

Atoms in the order of the SMILES: C12, O6, C3, C17, C13, C19, C8, O24, C18, C7, C22, N15, C1, C5


18
C8H8BrCl
C 0.198 -1.095 0.493
C 1.286 -1.148 -0.374
H -0.565 -1.892 2.335
C -1.261 2.288 -0.368
Br -0.650 3.599 0.956
H -1.253 2.816 -1.315
C -0.378 1.089 -0.379
C 1.544 -0.091 -1.239
H -1.476 0.070 1.156
H 0.920 1.851 -1.908
C -0.089 -2.231 1.420
H 1.929 -2.019 -0.373
H -2.278 2.050 -0.079
H 0.812 -2.787 1.663
C 0.716 1.023 -1.242
C -0.628 0.025 0.483
Cl -1.221 -3.412 0.676
H 2.391 -0.136 -1.908

Bonds of each atom but hydrogen, with their lengths:
C1: C2 1.392, C11 1.494, C16 1.392
C2: C1 1.392, C8 1.390, H12 1.083
C4: Br5 1.961, H6 1.084, C7 1.489, H13 1.084
Br5: C4 1.961
C7: C4 1.489, C15 1.395, C16 1.392
C8: C2 1.390, C15 1.388, H18 1.080
C11: C1 1.494, H3 1.086, H14 1.086, Cl17 1.797
C15: C7 1.395, C8 1.388, H10 1.082
C16: C1 1.392, C7 1.392, H9 1.084
Cl17: C11 1.797

Aromatic bonds: C1:C2, C1:C16, C2:C8, C7:C15, C7:C16, C8:C15

SMILES: ClCc1cccc(CBr)c1

Atoms in the order of the SMILES: Cl17, C11, C1, C2, C8, C15, C7, C4, Br5, C16


23
C8H8O6S
H -2.544 -1.077 0.887
C -1.612 -0.542 0.797
C -0.553 -0.853 1.634
C -0.214 1.102 -0.246
C 0.838 0.794 0.603
C -1.433 0.450 -0.159
H -0.190 3.304 -3.484
H 1.123 3.996 -2.544
H 1.496 2.934 -3.924
H 0.939 -3.337 0.765
H 1.463 -0.474 2.234
C 0.796 1.926 -2.199
C 0.668 -0.202 1.556
H -2.231 0.721 -0.834
O -0.091 2.126 -1.177
O -1.407 -3.579 1.061
O 1.446 0.928 -2.322
O 0.915 -3.416 1.728
H 1.777 1.318 0.513
S -0.589 -3.341 2.194
C 0.812 3.117 -3.105
O -0.715 -1.827 2.632
O -0.698 -4.073 3.389

Bonds of each atom but hydrogen, with their lengths:
C2: H1 1.078, C3 1.385, C6 1.389
C3: C2 1.385, C13 1.386, O22 1.404
C4: C5 1.386, C6 1.385, O15 1.389
C5: C4 1.386, C13 1.389, H19 1.079
C6: C2 1.389, C4 1.385, H14 1.080
C12: O15 1.368, O17 1.197, C21 1.497
C13: C3 1.386, C5 1.389, H11 1.080
O15: C4 1.389, C12 1.368
O16: S20 1.418
O17: C12 1.197
O18: H10 0.967, S20 1.576
S20: O16 1.418, O18 1.576, O22 1.581, O23 1.406
C21: H7 1.087, H8 1.088, H9 1.083, C12 1.497
O22: C3 1.404, S20 1.581
O23: S20 1.406

Double bonds: C12=O17, O16=S20, S20=O23
Aromatic bonds: C2:C3, C2:C6, C3:C13, C4:C5, C4:C6, C5:C13

SMILES: CC(=O)Oc1ccc(OS(=O)(=O)O)cc1

Atoms in the order of the SMILES: C21, C12, O17, O15, C4, C6, C2, C3, O22, S20, O16, O23, O18, C13, C5


16
C6H7NO2
C -1.478 -1.372 0.173
C -0.370 0.779 0.720
C -1.094 -0.284 1.091
H 1.428 -0.679 -0.807
C 2.524 0.858 0.090
C 1.530 0.402 -0.882
O -2.416 -2.165 0.725
H -1.439 -0.379 2.109
N 3.279 1.244 0.876
H 1.895 0.635 -1.882
H -2.607 -2.852 0.074
H 0.263 2.140 -0.779
H -0.129 1.502 1.489
H -0.513 0.680 -1.412
O -1.033 -1.571 -0.932
C 0.164 1.063 -0.653

Bonds of each atom but hydrogen, with their lengths:
C1: C3 1.474, O7 1.347, O15 1.208
C2: C3 1.339, H13 1.083, C16 1.500
C3: C1 1.474, C2 1.339, H8 1.079
C5: C6 1.463, N9 1.156
C6: H4 1.088, C5 1.463, H10 1.090, C16 1.535
O7: C1 1.347, H11 0.966
N9: C5 1.156
O15: C1 1.208
C16: C2 1.500, C6 1.535, H12 1.089, H14 1.087

Double bonds: C1=O15, C2=C3
Triple bond: C5#N9

SMILES: N#CCC/C=C\C(=O)O

Atoms in the order of the SMILES: N9, C5, C6, C16, C2, C3, C1, O15, O7


13
C3H5NO3S
H -1.023 -2.178 -2.951
O 2.317 1.300 1.775
N 1.309 1.803 2.190
O 0.070 1.161 1.853
H -1.312 0.529 -0.184
S -0.682 -1.797 -0.651
C -0.847 -1.277 -2.370
C 0.249 0.001 1.111
C -0.595 -0.229 0.109
O 1.142 2.774 2.862
H 1.011 -0.681 1.456
H -1.699 -0.612 -2.483
H 0.061 -0.793 -2.718

Bonds of each atom but hydrogen, with their lengths:
O2: N3 1.201
N3: O2 1.201, O4 1.436, O10 1.193
O4: N3 1.436, C8 1.389
S6: C7 1.803, C9 1.745
C7: H1 1.086, S6 1.803, H12 1.087, H13 1.086
C8: O4 1.389, C9 1.330, H11 1.079
C9: H5 1.084, S6 1.745, C8 1.330
O10: N3 1.193

Double bonds: N3=O10, C8=C9

SMILES: CS/C=C/O[N+](=O)[O-]

Atoms in the order of the SMILES: C7, S6, C9, C8, O4, N3, O10, O2